Molecules relaxed and distorted: calculated positions (Å); atoms in the order of the SMILES, hydrogens last

# C#CC[C@@H](C)OC(=O)CN

Relaxed:
atom x y z
C1 1.948 3.584 0.418
C2 1.579 2.447 0.572
C3 1.111 1.072 0.718
C4 0.524 0.535 -0.586
C5 1.546 0.417 -1.690
O6 0.028 -0.800 -0.348
C7 -1.183 -0.895 0.224
O8 -1.855 0.047 0.557
C9 -1.585 -2.349 0.390
N10 -2.886 -2.560 0.982
H11 2.274 4.587 0.299
H12 1.937 0.428 1.024
H13 0.345 1.032 1.492
H14 -0.315 1.162 -0.885
H15 2.343 -0.264 -1.392
H16 1.979 1.392 -1.898
H17 1.084 0.034 -2.597
H18 -0.819 -2.837 0.991
H19 -1.542 -2.817 -0.593
H20 -3.592 -2.093 0.428
H21 -2.922 -2.122 1.892

85.9 kcal/mol higher:
atom x y z
C1 2.007 3.489 0.463
C2 1.516 2.401 0.546
C3 1.181 1.163 0.823
C4 0.491 0.547 -0.482
C5 1.634 0.372 -1.715
O6 0.010 -0.841 -0.257
C7 -1.181 -0.884 0.219
O8 -1.789 0.060 0.657
C9 -1.580 -2.396 0.382
N10 -2.906 -2.455 0.962
H11 2.299 4.718 0.266
H12 1.915 0.332 1.072
H13 0.391 1.036 1.445
H14 -0.317 1.212 -0.752
H15 2.322 -0.343 -1.375
H16 1.907 1.313 -1.789
H17 1.100 -0.042 -2.585
H18 -0.894 -2.871 0.916
H19 -1.456 -2.822 -0.566
H20 -3.582 -2.092 0.561
H21 -2.959 -2.067 1.974

# CS(=O)(=O)CCCC=[N+]=[N-]

177.9 kcal/mol higher:
atom x y z
C1 2.810 -0.330 -0.689
S2 1.403 0.098 0.456
O3 1.873 -0.497 1.705
O4 1.300 1.468 0.465
C5 0.316 -0.708 -0.407
C6 -0.856 -0.921 0.484
C7 -1.478 0.378 1.124
C8 -1.943 1.375 -0.309
N9 -3.027 1.206 -0.652
N10 -3.942 0.976 -1.152
H11 3.278 -1.304 -0.984
H12 2.681 0.135 -1.669
H13 3.863 0.237 -0.490
H14 0.028 -0.233 -1.208
H15 0.414 -1.888 -0.721
H16 -1.570 -1.737 -0.196
H17 -0.727 -1.493 1.396
H18 -0.880 0.817 1.693
H19 -2.560 0.120 1.487
H20 -1.369 2.005 -0.466

Relaxed:
atom x y z
C1 2.951 -0.263 -0.722
S2 1.592 0.045 0.363
O3 1.871 -0.584 1.622
O4 1.313 1.455 0.320
C5 0.243 -0.825 -0.404
C6 -0.951 -0.955 0.537
C7 -1.552 0.379 0.995
C8 -1.871 1.331 -0.120
N9 -2.997 1.225 -0.753
N10 -4.002 1.113 -1.284
H11 3.175 -1.326 -0.727
H12 2.706 0.102 -1.715
H13 3.786 0.299 -0.309
H14 -0.014 -0.269 -1.306
H15 0.624 -1.809 -0.677
H16 -1.711 -1.530 0.005
H17 -0.653 -1.536 1.410
H18 -0.861 0.884 1.666
H19 -2.454 0.167 1.571
H20 -1.196 2.093 -0.471

# CC(C)(C)COC(=O)OCc1ccc(Cl)cc1

Relaxed:
atom x y z
C1 0.147 -1.865 0.108
C2 -0.221 -2.147 1.562
C3 1.025 -2.068 2.440
C4 -0.850 -3.534 1.678
C5 -1.262 -1.149 2.053
O6 -0.760 0.199 1.993
C7 -1.184 0.936 0.972
O8 -2.011 0.627 0.152
O9 -0.532 2.100 1.016
C10 -0.784 2.968 -0.109
C11 0.032 2.557 -1.298
C12 1.384 2.893 -1.363
C13 2.166 2.495 -2.438
C14 1.580 1.755 -3.457
Cl15 2.546 1.257 -4.805
C16 0.237 1.410 -3.417
C17 -0.532 1.812 -2.331
H18 0.856 -2.614 -0.247
H19 0.617 -0.888 -0.002
H20 -0.734 -1.892 -0.535
H21 0.783 -2.296 3.480
H22 1.773 -2.785 2.101
H23 1.464 -1.072 2.404
H24 -1.733 -3.619 1.044
H25 -1.143 -3.750 2.706
H26 -0.136 -4.296 1.366
H27 -2.176 -1.212 1.466
H28 -1.487 -1.322 3.105
H29 -1.848 2.960 -0.335
H30 -0.489 3.950 0.248
H31 1.830 3.470 -0.564
H32 3.212 2.755 -2.494
H33 -0.195 0.833 -4.221
H34 -1.574 1.531 -2.274

30.0 kcal/mol higher:
atom x y z
C1 0.147 -1.865 0.108
C2 -0.221 -2.147 1.562
C3 1.025 -2.068 2.440
C4 -0.850 -3.534 1.678
C5 -1.262 -1.149 2.053
O6 -0.760 0.199 1.993
C7 -1.283 0.899 0.873
O8 -2.011 0.627 0.152
O9 -0.532 2.100 1.016
C10 -0.784 2.968 -0.109
C11 0.032 2.557 -1.298
C12 1.384 2.893 -1.363
C13 2.166 2.495 -2.438
C14 1.580 1.755 -3.457
Cl15 2.546 1.257 -4.805
C16 0.237 1.410 -3.417
C17 -0.532 1.812 -2.331
H18 0.856 -2.614 -0.247
H19 0.617 -0.888 -0.002
H20 -0.734 -1.892 -0.535
H21 0.783 -2.296 3.480
H22 1.773 -2.785 2.101
H23 1.464 -1.072 2.404
H24 -1.733 -3.619 1.044
H25 -1.143 -3.750 2.706
H26 -0.136 -4.296 1.366
H27 -2.176 -1.212 1.466
H28 -1.487 -1.322 3.105
H29 -1.848 2.960 -0.335
H30 -0.489 3.950 0.248
H31 1.830 3.470 -0.564
H32 3.212 2.755 -2.494
H33 -0.195 0.833 -4.221
H34 -1.574 1.531 -2.274

# CN(C)[C@@H]1O[C@H]1C(F)F

Relaxed:
atom x y z
C1 0.647 -1.125 1.936
N2 -0.100 -0.148 1.154
C3 0.355 1.208 1.418
C4 -0.158 -0.520 -0.196
O5 0.982 -0.285 -1.079
C6 -0.242 0.411 -1.310
C7 -0.964 0.002 -2.555
F8 -0.431 0.635 -3.629
F9 -2.264 0.385 -2.469
H10 1.720 -1.099 1.716
H11 0.501 -0.922 2.995
H12 0.272 -2.124 1.723
H13 -0.330 1.928 0.976
H14 1.367 1.392 1.041
H15 0.352 1.364 2.494
H16 -0.573 -1.513 -0.333
H17 -0.213 1.483 -1.150
H18 -0.920 -1.072 -2.733

28.3 kcal/mol higher:
atom x y z
C1 0.704 -1.153 1.930
N2 -0.100 -0.122 1.133
C3 0.328 1.213 1.391
C4 -0.172 -0.515 -0.179
O5 0.973 -0.250 -1.073
C6 -0.245 0.497 -1.389
C7 -0.921 0.023 -2.594
F8 -0.449 0.605 -3.613
F9 -2.283 0.404 -2.496
H10 1.770 -1.121 1.690
H11 0.514 -0.909 2.996
H12 0.287 -2.180 1.720
H13 -0.374 1.947 1.062
H14 1.342 1.359 1.101
H15 0.359 1.332 2.447
H16 -0.475 -1.478 -0.334
H17 -0.111 1.417 -1.182
H18 -0.885 -1.091 -2.721

# O=C(/C=C\[C@@H](O)c1ccccc1)CO

15.9 kcal/mol higher:
atom x y z
O1 -1.858 -1.637 -1.609
C2 -2.365 -0.524 -1.606
C3 -1.616 0.716 -1.355
C4 -0.426 0.763 -0.738
C5 0.330 -0.439 -0.205
O6 0.924 -1.160 -1.266
C7 1.394 -0.005 0.770
C8 2.781 -0.118 0.337
C9 3.698 0.370 1.367
C10 3.308 0.874 2.602
C11 1.955 0.938 2.923
C12 1.005 0.501 2.011
C13 -3.844 -0.393 -1.878
O14 -4.446 -1.634 -2.079
H15 -2.090 1.635 -1.675
H16 0.044 1.729 -0.602
H17 -0.380 -1.082 0.324
H18 0.190 -1.594 -1.716
H19 3.043 -0.473 -0.505
H20 4.748 0.314 1.114
H21 4.051 1.211 3.311
H22 1.644 1.321 3.885
H23 -0.047 0.543 2.266
H24 -4.301 0.133 -1.033
H25 -3.966 0.249 -2.758
H26 -3.737 -2.286 -2.001

Relaxed:
atom x y z
O1 -1.858 -1.637 -1.609
C2 -2.365 -0.524 -1.606
C3 -1.616 0.716 -1.355
C4 -0.426 0.763 -0.738
C5 0.330 -0.439 -0.205
O6 0.924 -1.160 -1.266
C7 1.394 -0.005 0.770
C8 2.746 -0.070 0.451
C9 3.698 0.370 1.367
C10 3.308 0.874 2.602
C11 1.955 0.938 2.923
C12 1.005 0.501 2.011
C13 -3.844 -0.393 -1.878
O14 -4.446 -1.634 -2.079
H15 -2.090 1.635 -1.675
H16 0.044 1.729 -0.602
H17 -0.380 -1.082 0.324
H18 0.190 -1.594 -1.716
H19 3.043 -0.473 -0.505
H20 4.748 0.314 1.114
H21 4.051 1.211 3.311
H22 1.644 1.321 3.885
H23 -0.047 0.543 2.266
H24 -4.301 0.133 -1.033
H25 -3.966 0.249 -2.758
H26 -3.737 -2.286 -2.001

# C=C[C@@H](CO)OC(=O)Cc1ccc(F)cc1

Relaxed:
atom x y z
C1 0.882 -2.389 3.604
C2 1.333 -1.366 2.882
C3 0.437 -0.480 2.083
C4 0.635 0.991 2.392
O5 -0.209 1.810 1.614
O6 0.758 -0.591 0.673
C7 0.080 -1.522 -0.028
O8 -0.686 -2.313 0.455
C9 0.380 -1.380 -1.502
C10 -0.232 -0.102 -2.021
C11 -1.570 -0.074 -2.412
C12 -2.166 1.105 -2.841
C13 -1.402 2.258 -2.866
F14 -1.968 3.403 -3.279
C15 -0.073 2.272 -2.483
C16 0.505 1.081 -2.059
H17 -0.171 -2.636 3.618
H18 1.550 -3.007 4.186
H19 2.393 -1.136 2.852
H20 -0.605 -0.762 2.217
H21 1.688 1.250 2.243
H22 0.382 1.171 3.435
H23 -0.039 1.605 0.690
H24 -0.036 -2.248 -2.007
H25 1.460 -1.364 -1.643
H26 -2.155 -0.985 -2.378
H27 -3.200 1.141 -3.149
H28 0.487 3.194 -2.521
H29 1.543 1.072 -1.755

133.2 kcal/mol higher:
atom x y z
C1 0.833 -2.366 3.583
C2 1.237 -1.528 2.830
C3 0.443 -0.424 2.082
C4 0.546 0.959 2.311
O5 -0.176 1.771 1.660
O6 0.684 -0.535 0.623
C7 0.139 -1.570 -0.013
O8 -0.785 -2.173 0.478
C9 0.523 -1.456 -1.617
C10 -0.253 -0.001 -1.981
C11 -1.477 -0.056 -2.375
C12 -2.107 0.992 -2.844
C13 -1.412 2.350 -2.882
F14 -1.950 3.426 -3.346
C15 -0.081 2.335 -2.520
C16 0.535 1.094 -1.945
H17 -0.219 -2.716 3.638
H18 1.472 -2.978 4.197
H19 2.382 -1.131 2.949
H20 -0.580 -0.859 2.171
H21 1.662 1.138 2.139
H22 0.333 1.124 3.494
H23 0.002 1.560 0.597
H24 -0.059 -2.245 -2.111
H25 1.496 -1.383 -1.666
H26 -2.220 -0.947 -2.217
H27 -3.268 1.142 -3.154
H28 0.546 3.117 -2.675
H29 1.535 1.028 -1.824